## Computed conformers (gas phase, atoms numbered as in the SMILES, hydrogens last, ±0.1 kcal/mol)

### CN1C[C@@H](CN)CC1=O

conformer	shape	energy above the lowest (kcal/mol)
1	C3-C4-C5-N6 -65°; C4-C5-N6-H18 170°	0.00
2	C3-C4-C5-N6 -59°; C4-C5-N6-H18 -69°	0.28

### CN1C[C@@H](O)CC1=O

conformer	shape	energy above the lowest (kcal/mol)
1	C3-C4-O5-H15 61°	0.00
2	C3-C4-O5-H15 168°	0.15
3	C3-C4-O5-H15 -173°	0.55
4	C3-C4-O5-H15 -76°	0.91
5	C3-C4-O5-H15 66°	1.08

### CN1C[C@@H](S(C)(=O)=O)CC1=O

conformer	shape	energy above the lowest (kcal/mol)
1	C3-C4-S5-C6 62°	0.00
2	C3-C4-S5-C6 -177°	0.19
3	C3-C4-S5-C6 -62°	1.06
4	C3-C4-S5-C6 67°	1.99